Acidities of CCC1(C(N)=O)CCCC([N+](=O)[O-])C1 (calculated, isolated molecules, 298.15 K, ±0.6 kcal/mol)

ion formed: atom, deprotonation enthalpy (kcal/mol)
- CCC1(C(N)=O)CCC[C-]([N+](=O)[O-])C1: C, 341.3
- CCC1(C([NH-])=O)CCCC([N+](=O)[O-])C1: N, 347.0